# Geometry (computed, isolated molecules, Å, at the energy minimum)

28
C12H14O2
H -3.469 -0.915 -3.224
H 4.182 0.566 0.895
H 4.490 1.478 -1.396
H -2.202 -2.874 -2.401
C 2.092 0.763 0.962
C -1.277 -0.822 1.694
C 1.044 -0.106 0.972
C -3.028 -0.900 -2.238
C -1.755 -1.982 -0.502
H 2.742 1.611 -1.598
H -2.008 -0.522 2.443
H -2.722 1.107 0.479
H -0.889 -1.807 1.955
C -3.174 0.219 -1.423
H 1.189 1.934 2.094
H -1.207 -2.843 -0.142
C 3.551 1.631 -0.869
H 3.319 -0.439 -0.268
C -2.317 -2.000 -1.775
C 3.350 0.548 0.189
O -0.269 1.220 2.400
O 2.071 1.903 1.640
H -3.728 1.078 -1.776
C -2.611 0.235 -0.153
C -1.899 -0.868 0.321
H 1.100 -1.014 0.392
H 3.569 2.616 -0.408
C -0.145 0.182 1.736

Structure: CC/C(O)=C/C(=O)Cc1ccccc1

28
C12H14O2
C 2.906 0.836 -1.453
H -1.244 -0.888 -2.206
C -1.604 1.484 3.052
H -3.062 -0.110 3.156
C 1.523 0.961 -1.473
C -1.069 -0.678 0.543
H -3.078 0.813 1.638
H -0.671 -2.266 2.281
H -0.443 -1.511 0.243
O -1.289 -1.647 2.682
H 3.517 1.677 -1.156
C -1.310 0.357 -0.463
C -1.571 -0.663 1.796
H -1.094 0.850 -2.510
H -0.916 1.069 3.787
H 0.711 -2.153 -2.514
C 3.505 -0.367 -1.815
H -2.248 2.204 3.553
H 3.169 -2.379 -2.481
C -0.782 0.037 -1.856
C 2.712 -1.442 -2.196
C -2.444 0.382 2.406
C 0.718 -0.113 -1.856
H 1.059 1.897 -1.189
O -1.870 1.419 -0.244
H 4.581 -0.464 -1.801
C 1.326 -1.314 -2.213
H -1.032 2.010 2.290

Structure: CC/C(O)=C\C(=O)Cc1ccccc1

25
C10H12O3
H 0.510 2.793 3.679
H -0.234 2.874 -1.584
H 1.126 -3.483 -0.961
O -1.100 2.219 0.894
H -1.341 -3.892 -0.969
C 0.198 2.618 2.665
C 0.460 -2.849 -0.373
H 0.794 -0.205 0.282
C 0.398 -0.352 -0.710
H 0.980 -2.569 0.541
H -1.498 -2.998 0.544
O -0.312 -1.860 -2.374
C -0.825 -3.611 -0.054
C -1.067 2.385 2.244
H 1.427 2.403 -1.243
C 0.180 2.350 0.445
H 2.079 2.740 1.422
H -0.462 -0.971 -2.791
C 1.015 2.593 1.487
C 0.091 0.785 -1.537
H -2.013 2.315 2.747
O -0.372 0.669 -2.680
C 0.383 2.182 -1.013
H -0.599 -4.516 0.506
C 0.184 -1.618 -1.169

Structure: CC/C(O)=C/C(=O)Cc1ccco1